**Conformers (computed, gas phase, atoms numbered as in the SMILES, hydrogens last, from a machine-learned potential, ±0.1 kcal/mol)**

CCc1ccc2cc(NC)cnc2c1

conformer,shape,ΔE (kcal/mol)
1,C1-C2-C3-C4 -75°; C7-C8-N9-C10 16°,0.00
2,C1-C2-C3-C4 -73°; C7-C8-N9-C10 159°,1.65

CCc1ccc2ccc(CCC3CCCCCCC3)cc2c1

conformer,shape,ΔE (kcal/mol)
1,C1-C2-C3-C4 -76°; C8-C9-C10-C11 112°; C9-C10-C11-C12 -58°; C10-C11-C12-C13 -66°,0.00
2,C1-C2-C3-C4 -77°; C8-C9-C10-C11 -66°; C9-C10-C11-C12 -61°; C10-C11-C12-C13 81°,0.40
3,C1-C2-C3-C4 76°; C8-C9-C10-C11 101°; C9-C10-C11-C12 -58°; C10-C11-C12-C13 167°,0.52
4,C1-C2-C3-C4 74°; C8-C9-C10-C11 79°; C9-C10-C11-C12 -174°; C10-C11-C12-C13 66°,0.70
5,C1-C2-C3-C4 -75°; C8-C9-C10-C11 79°; C9-C10-C11-C12 175°; C10-C11-C12-C13 -166°,0.72

CCc1ccc2cccc(/C(=C/c3c[nH]nc3O)C(C)=O)c2c1

conformer,shape,ΔE (kcal/mol)
1,C1-C2-C3-C4 -76°; C9-C10-C11-C12 -61°; C11-C12-C13-C14 12°; N16-C17-O18-H37 2°; C10-C11-C19-C20 -21°,0.00
2,C1-C2-C3-C4 -77°; C9-C10-C11-C12 60°; C11-C12-C13-C14 -15°; N16-C17-O18-H37 -1°; C10-C11-C19-C20 24°,0.02
3,C1-C2-C3-C4 179°; C9-C10-C11-C12 61°; C11-C12-C13-C14 -15°; N16-C17-O18-H37 -1°; C10-C11-C19-C20 24°,0.22
4,C1-C2-C3-C4 -80°; C9-C10-C11-C12 -61°; C11-C12-C13-C14 -151°; N16-C17-O18-H37 149°; C10-C11-C19-C20 -21°; hydrogen bond O18-H···O21 1.65 Å,1.60
5,C1-C2-C3-C4 -177°; C9-C10-C11-C12 -63°; C11-C12-C13-C14 -151°; N16-C17-O18-H37 148°; C10-C11-C19-C20 -20°; hydrogen bond O18-H···O21 1.65 Å,1.79

CCc1ccc2cccc(/C(=C\c3c[nH]nc3O)C(C)=O)c2c1

conformer,shape,ΔE (kcal/mol)
1,C1-C2-C3-C4 -76°; C9-C10-C11-C12 -89°; C11-C12-C13-C14 -1°; N16-C17-O18-H37 0°; C10-C11-C19-C20 2°,0.00
2,C1-C2-C3-C4 180°; C9-C10-C11-C12 -90°; C11-C12-C13-C14 1°; N16-C17-O18-H37 0°; C10-C11-C19-C20 2°,0.26
3,C1-C2-C3-C4 177°; C9-C10-C11-C12 -88°; C11-C12-C13-C14 -2°; N16-C17-O18-H37 0°; C10-C11-C19-C20 0°,0.27
4,C1-C2-C3-C4 179°; C9-C10-C11-C12 -94°; C11-C12-C13-C14 2°; N16-C17-O18-H37 1°; C10-C11-C19-C20 1°,0.28
5,C1-C2-C3-C4 -6°; C9-C10-C11-C12 -96°; C11-C12-C13-C14 2°; N16-C17-O18-H37 1°; C10-C11-C19-C20 -180°,1.93

CCc1cccc(Br)c1N(C)[C@]1(C)CCCO1

conformer,shape,ΔE (kcal/mol)
1,C1-C2-C3-C4 -71°; C7-C9-N10-C11 -104°; C9-N10-C12-C13 -27°,0.00
2,C1-C2-C3-C4 -70°; C7-C9-N10-C11 -109°; C9-N10-C12-C13 -24°,0.38
3,C1-C2-C3-C4 -15°; C7-C9-N10-C11 -109°; C9-N10-C12-C13 -19°,0.77
4,C1-C2-C3-C4 0°; C7-C9-N10-C11 -102°; C9-N10-C12-C13 -15°,1.06
5,C1-C2-C3-C4 98°; C7-C9-N10-C11 -60°; C9-N10-C12-C13 157°,1.42

CCc1cccc(C#C[C@H]2CCCC[C@@H]2OC)c1

conformer,shape,ΔE (kcal/mol)
1,C1-C2-C3-C4 -88°; C14-C15-O16-C17 69°; C9 on C10 axial; O16 on C15 axial,0.00
2,C1-C2-C3-C4 -88°; C14-C15-O16-C17 161°; C9 on C10 axial; O16 on C15 axial,0.10
3,C1-C2-C3-C4 -90°; C14-C15-O16-C17 82°; C9 on C10 equatorial; O16 on C15 equatorial,0.80
4,C1-C2-C3-C4 87°; C14-C15-O16-C17 84°; C9 on C10 equatorial; O16 on C15 equatorial,0.80
5,C1-C2-C3-C4 -3°; C14-C15-O16-C17 69°; C9 on C10 axial; O16 on C15 axial,0.86